# Calculated tautomers (isolated molecules, 298.15 K, ±0.3 to 1 kcal/mol)

tautomer A                              tautomer B                                   ΔH (A to B) (kcal/mol)  ΔG (A to B) (kcal/mol)  B at equilibrium (%)
O=S(=O)(NCO)c1cccc(S)c1                 O=S(=O)(NCO)C1=CC=CC(=S)C1                   23.4                    23.6                    <1
O=C(CBr)NCS                             OC(=CBr)NCS                                  25.0                    25.1                    <1
O=C(CBr)NCS                             OC(CBr)=NCS                                  15.1                    15.3                    <1
COC(=O)C(C)=NO                          COC(=O)C(C)N=O                               17.4                    17.0                    <1
CCCNCNC(C)=O                            CCCNCN=C(C)O                                 9.8                     10.7                    <1
CCCNCNC(C)=O                            C=C(O)NCNCCC                                 24.8                    25.3                    <1
O=S(=O)(Nc1ccc2ncnnc2c1)c1nccc2ncncc12  O=S(=O)(N=c1ccc2ncn[nH]c-2c1)c1nccc2ncncc12  14.2                    14.1                    <1
CC(C)(C)CC(C(=O)NCN)C1CC1               CC(C)(C)CC(C(O)=NCN)C1CC1                    11.9                    12.1                    <1
CC(C)(C)CC(C(=O)NCN)C1CC1               CC(C)(C)CC(=C(O)NCN)C1CC1                    23.9                    23.9                    <1
O=Cc1cc2cccc(Cl)c2[nH]1                 O=CC1C=c2cccc(Cl)c2=N1                       36.8                    36.2                    <1
O=Cc1cc2cccc(Cl)c2[nH]1                 OC=C1C=c2cccc(Cl)c2=N1                       24.8                    25.0                    <1
CC(=O)NC1CCCC1=O                        CC(O)=NC1CCCC1=O                             12.0                    13.2                    <1
CC(=O)NC1CCCC1=O                        C=C(O)NC1=C(O)CCC1                           33.6                    34.4                    <1
CC(=O)NC1CCCC1=O                        CC(=O)NC1=C(O)CCC1                           5.9                     6.6                     <1
CC(=O)NC1CCCC1=O                        CC(=O)NC1CCC=C1O                             9.0                     9.5                     <1